## Computed vibrations (isolated molecules, harmonic)

### C=CO[C@H](/C=C\c1ccncc1)OC(F)(F)F, C11H10F3NO2

Harmonic vibrations (cm^-1): 20, 30, 35, 48, 57, 83, 116, 120, 186, 208, 233, 286, 361, 387, 400, 439, 454, 470, 512, 536, 590, 618, 634, 674, 688, 704, 721, 746, 772, 817, 862, 873, 899, 904, 951, 963, 987, 997, 1006, 1010, 1033, 1092, 1097, 1112, 1167, 1180, 1197, 1217, 1233, 1244, 1269, 1286, 1327, 1348, 1362, 1363, 1418, 1439, 1443, 1458, 1531, 1596, 1644, 1702, 1709, 3067, 3165, 3174, 3175, 3176, 3188, 3195, 3198, 3198, 3281
Zero-point energy: 5.374 eV
Entropy at 298.15 K (vibrations below 60 cm^-1 counted as 60): 533.1 J/(mol K)
Rotational constants (GHz): 0.637, 0.305, 0.254

### CC(C)(C)[C@H]1C[C@H](C(=O)N[C@H]2C[C@H](C(=O)N3CCCC3)CN2)CN1, C18H32N4O2

Harmonic vibrations (cm^-1): 7, 16, 27, 31, 51, 58, 69, 86, 96, 114, 117, 156, 177, 182, 200, 217, 222, 248, 254, 263, 270, 275, 287, 304, 318, 330, 346, 373, 386, 402, 455, 468, 486, 503, 519, 554, 569, 591, 626, 642, 720, 728, 739, 773, 779, 832, 843, 858, 873, 884, 892, 896, 913, 923, 930, 935, 941, 949, 949, 952, 959, 982, 989, 1002, 1018, 1032, 1040, 1046, 1056, 1063, 1069, 1079, 1111, 1120, 1124, 1144, 1150, 1156, 1181, 1194, 1198, 1203, 1210, 1240, 1243, 1247, 1256, 1262, 1268, 1272, 1278, 1291, 1297, 1300, 1307, 1328, 1336, 1338, 1346, 1356, 1363, 1374, 1375, 1378, 1384, 1392, 1395, 1401, 1414, 1424, 1443, 1449, 1483, 1484, 1492, 1495, 1497, 1497, 1499, 1505, 1513, 1515, 1523, 1525, 1529, 1532, 1536, 1539, 1709, 1722, 2971, 3003, 3015, 3021, 3024, 3030, 3041, 3053, 3054, 3055, 3055, 3061, 3064, 3067, 3076, 3087, 3092, 3096, 3098, 3102, 3103, 3104, 3112, 3113, 3119, 3122, 3122, 3129, 3138, 3557, 3589, 3639
Zero-point energy: 13.638 eV
Entropy at 298.15 K (vibrations below 60 cm^-1 counted as 60): 696.6 J/(mol K)
Rotational constants (GHz): 0.338, 0.113, 0.093

### CC(C)(C)[C@H]1C[C@H](C(=O)N[C@H]2C[C@@H](C(=O)N3CCCC3)CN2)CN1, C18H32N4O2

Harmonic vibrations (cm^-1): 8, 18, 22, 41, 56, 61, 78, 88, 118, 121, 143, 165, 180, 191, 206, 226, 250, 256, 265, 267, 274, 286, 305, 312, 321, 345, 354, 382, 386, 403, 457, 506, 516, 533, 563, 572, 628, 659, 667, 678, 737, 750, 756, 765, 792, 803, 865, 865, 880, 882, 889, 892, 906, 917, 936, 941, 948, 953, 961, 964, 967, 986, 989, 1001, 1008, 1020, 1035, 1040, 1048, 1062, 1072, 1088, 1100, 1113, 1114, 1134, 1144, 1150, 1186, 1197, 1204, 1206, 1222, 1232, 1236, 1248, 1262, 1262, 1268, 1274, 1290, 1290, 1301, 1303, 1312, 1320, 1330, 1342, 1345, 1356, 1359, 1372, 1374, 1382, 1386, 1391, 1400, 1403, 1408, 1430, 1450, 1466, 1483, 1484, 1489, 1490, 1494, 1496, 1498, 1502, 1505, 1511, 1518, 1523, 1527, 1528, 1535, 1565, 1682, 1721, 2974, 3003, 3025, 3026, 3027, 3030, 3031, 3047, 3054, 3056, 3062, 3071, 3079, 3088, 3096, 3098, 3098, 3102, 3103, 3105, 3110, 3110, 3111, 3115, 3121, 3124, 3128, 3131, 3147, 3482, 3502, 3538
Zero-point energy: 13.671 eV
Entropy at 298.15 K (vibrations below 60 cm^-1 counted as 60): 682.6 J/(mol K)
Rotational constants (GHz): 0.363, 0.126, 0.104

### N#CC[N@]1C[C@@H]1S, C4H6N2S

Harmonic vibrations (cm^-1): 58, 145, 237, 277, 301, 357, 391, 449, 560, 691, 789, 884, 915, 937, 1007, 1029, 1081, 1122, 1130, 1171, 1272, 1313, 1334, 1382, 1479, 1508, 2303, 2691, 3029, 3106, 3110, 3185, 3220
Zero-point energy: 2.632 eV
Entropy at 298.15 K (vibrations below 60 cm^-1 counted as 60): 356.5 J/(mol K)
Rotational constants (GHz): 3.235, 1.766, 1.281